Computed positions (Å), a relaxed molecule. Atoms in the order of the SMILES, hydrogens last

C1: at (1.288, -1.220, -0.683)
N2: at (0.390, -0.106, -0.407)
N3: at (-0.312, -0.277, 0.596)
C4: at (-1.204, 0.861, 0.849)
O5: at (-1.108, 1.906, -0.062)
H6: at (1.177, -2.011, 0.055)
H7: at (1.065, -1.589, -1.683)
H8: at (2.306, -0.835, -0.690)
H9: at (-2.213, 0.442, 0.860)
H10: at (-0.962, 1.199, 1.860)
H11: at (-0.429, 1.630, -0.696)

Bonds of each atom but hydrogen, with their lengths:
C1: N2 1.457, H6 1.087, H7 1.089, H8 1.088
N2: C1 1.457, N3 1.236
N3: N2 1.236, C4 1.468
C4: N3 1.468, O5 1.390, H9 1.093, H10 1.093
O5: C4 1.390, H11 0.969

Double bond: N2=N3

N2=N3 E: C1 and C4 on opposite sides

SMILES: C/N=N/CO